# Binding of pairs of molecules (calculated, isolated molecules, best geometry found, against the relaxed molecules far apart, from a machine-learned potential, ±0.4 kJ/mol)

pair: energy gained on contact (kJ/mol) | closest contact
P/C=C/CCl with CCO: 21.0 | H···H 2.37 Å
[C-]#N with CS: 50.9 | N···H 1.94 Å
OCC1=CCC1 with NC=O: 32.7 | O···H 1.97 Å
FCCO[SiH3] with COC: 17.8 | O···H 2.47 Å